# Geometry, calculated (gas phase, Å, at the energy minimum)

28
C12H13NO2
C -2.37 1.86 1.77
C 2.09 -2.03 -1.85
C 0.64 -1.80 0.21
C 2.22 -0.01 -0.57
C 3.03 -1.53 -2.74
N -3.07 2.93 1.06
O -4.10 2.66 0.47
C -2.35 0.50 1.10
H -4.26 0.82 2.17
C 3.17 0.50 -1.45
H 0.43 -2.85 -0.03
H 1.03 -1.78 1.23
H -1.16 -0.99 -0.79
H -1.50 2.23 2.28
C -0.63 -1.00 0.16
O -2.56 4.04 1.11
H -2.86 0.32 3.25
C 3.58 -0.27 -2.54
C 1.67 -1.28 -0.76
H 4.31 0.12 -3.23
H -2.89 0.47 0.16
C -1.12 -0.29 1.18
H -0.59 -0.29 2.13
H 3.34 -2.12 -3.59
H 3.58 1.48 -1.29
C -3.19 0.74 2.32
H 1.89 0.59 0.27
H 1.67 -3.01 -2.01
SMILES: O=[N+]([O-])[C@H]1C[C@@H]1/C=C/Cc1ccccc1

28
C12H13NO2
H -1.65 1.43 -0.60
H 0.60 -0.96 0.65
C -0.55 -1.99 -0.89
H 3.25 1.96 -0.35
C -1.50 -1.10 1.30
C -0.32 -1.52 0.53
C 0.16 1.75 -1.71
C 1.54 1.89 -1.64
C -0.14 -2.96 0.17
C 0.05 1.50 0.70
H -2.30 -1.83 1.38
H -1.35 2.15 2.17
O 0.04 -1.29 -2.99
H 2.12 2.01 -2.55
H 0.88 -3.33 0.11
C 1.43 1.66 0.75
H -1.53 -1.99 -1.32
N 0.46 -1.60 -1.88
H -0.07 1.15 2.80
H -0.89 -3.67 0.48
H -2.61 0.20 2.47
C -0.58 1.56 -0.55
H -0.34 1.77 -2.66
C -0.75 1.26 1.95
O 1.63 -1.59 -1.54
C -1.69 0.08 1.92
H 1.94 1.62 1.71
C 2.18 1.85 -0.41
SMILES: O=[N+]([O-])[C@H]1C[C@@H]1/C=C\Cc1ccccc1

25
C11H11NO2
H -0.34 -2.41 1.81
C -1.00 -0.75 -0.37
H -0.22 -0.24 1.50
H -1.16 -0.45 -1.40
N 0.66 -3.23 -0.51
H -2.57 -2.22 -0.33
C -0.34 0.07 0.46
H 0.19 1.13 -2.02
C -1.15 -2.82 1.23
H 1.08 3.37 -2.49
O 1.41 -2.57 0.18
H 1.65 4.91 -0.63
H -1.19 -4.22 -0.55
C 0.42 1.80 -1.19
C -1.56 -2.07 0.00
H -1.90 -3.38 1.77
C 1.08 3.51 0.90
H 0.43 1.92 2.19
C 0.57 2.25 1.16
C -0.74 -3.35 -0.11
H 1.34 4.17 1.71
O 0.96 -3.79 -1.56
C 0.22 1.38 0.12
C 1.25 3.93 -0.42
C 0.93 3.06 -1.46
SMILES: O=[N+]([O-])[C@H]1C[C@H]1/C=C/c1ccccc1

25
C11H11NO2
O 0.16 5.11 -1.15
H 0.24 2.09 -3.44
H -0.76 2.95 -0.63
C -0.00 -0.43 -0.35
H 1.35 0.87 0.60
H -0.54 -0.63 -1.27
C -0.93 -2.58 0.41
C 0.10 -2.25 2.96
H 0.87 -0.39 2.26
C -0.00 2.84 -1.39
O 1.44 4.15 -2.62
C 0.77 0.66 -0.29
C 0.91 1.64 -1.39
C 0.31 -1.27 2.00
H -1.72 -4.44 1.13
H 1.92 1.89 -1.69
H 0.51 -2.12 3.96
H -1.00 1.19 -2.43
H -0.79 -4.16 3.41
C -0.63 -3.40 2.65
C -0.20 -1.42 0.71
C -1.15 -3.56 1.38
C -0.11 1.80 -2.46
N 0.58 4.13 -1.76
H -1.34 -2.70 -0.58
SMILES: O=[N+]([O-])[C@H]1C[C@@H]1/C=C/c1ccccc1

25
C11H11NO2
O -2.21 2.53 -2.20
H 0.19 2.55 -2.07
C 1.63 0.91 -0.33
N -1.68 2.57 -1.10
C -0.22 2.54 -1.08
H 2.73 -0.84 -0.43
C 0.42 1.70 0.01
H 2.13 -2.64 1.19
C -1.19 -3.28 0.95
C 0.48 3.19 0.07
H -0.92 -0.41 -0.83
C 0.14 -3.44 1.31
H -0.30 1.23 0.67
C -0.62 -1.24 -0.20
C 1.09 -2.50 0.92
H -0.15 3.67 0.80
H 1.42 3.68 -0.15
C 1.76 -0.42 -0.23
H -1.93 -4.01 1.25
H 2.49 1.49 -0.66
C 0.72 -1.38 0.17
H 0.45 -4.30 1.89
C -1.57 -2.18 0.19
O -2.27 2.62 -0.03
H -2.60 -2.05 -0.11
SMILES: O=[N+]([O-])[C@H]1C[C@@H]1/C=C\c1ccccc1

18
C6H6F3NO2
H 0.63 -1.18 -1.60
F -1.56 0.43 2.38
F -1.81 -1.69 2.71
H 2.38 0.20 -2.41
H -1.85 -1.11 -1.16
N 2.03 1.90 -1.25
H -0.29 -2.00 0.57
C 1.70 0.55 -1.65
H -0.24 1.09 0.33
C -0.29 0.12 -0.13
F 0.14 -0.79 2.90
C 0.71 -0.19 -1.16
O 1.34 2.47 -0.42
C -0.99 -0.76 2.18
H -2.50 0.11 0.05
O 3.01 2.39 -1.80
C -1.67 -0.49 -0.29
C -0.74 -1.03 0.74
SMILES: O=[N+]([O-])/C=C\[C@H]1C[C@@H]1C(F)(F)F